## Bond dissociation enthalpies (calculated, gas phase, 298.15 K, some bonds left out, ±0.6 kcal/mol)

### COC(=O)C(O)C=CCCl

bond,radicals formed,bond dissociation enthalpy (kcal/mol)
C-O,C[O] + O=[C]C(O)C=CCCl,102.4
C-C,CO[C]=O + O[CH]C=CCCl,74.2
C-O,COC(=O)[CH]C=CCCl + [OH],76.9
C-C,COC(=O)[CH]O + [CH]=CCCl,87.0
C-C,[CH]=CC(O)C(=O)OC + [CH2]Cl,100.2
C-Cl,[CH2]C=CC(O)C(=O)OC + [Cl],70.2
C-H,[CH2]OC(=O)C(O)C=CCCl + [H],100.3
C-H,COC(=O)[C](O)C=CCCl + [H],72.4
O-H,COC(=O)C([O])C=CCCl + [H],111.1
C-H,COC(=O)C(O)[C]=CCCl + [H],111.4
C-H,COC(=O)C(O)C=[C]CCl + [H],109.9
C-H,COC(=O)C(O)C=C[CH]Cl + [H],83.7

### COc1ccc(-c2cccnc2[Si](C)(C)C)cc1

bond,radicals formed,bond dissociation enthalpy (kcal/mol)
C-O,[CH3] + C[Si](C)(C)c1ncccc1-c1ccc([O])cc1,64.6
C-O,C[O] + C[Si](C)(C)c1ncccc1-c1cc[c]cc1,102.1
C-C,COc1cc[c]cc1 + C[Si](C)(C)c1[c]cccn1,116.6
C-Si,COc1ccc(-c2[c]nccc2)cc1 + C[Si](C)C,94.7
C-Si,COc1ccc(-c2cccnc2[Si](C)C)cc1 + [CH3],90.0
C-H,[CH2]Oc1ccc(-c2cccnc2[Si](C)(C)C)cc1 + [H],97.7
C-H,COc1[c]cc(-c2cccnc2[Si](C)(C)C)cc1 + [H],112.5
C-H,COc1c[c]c(-c2cccnc2[Si](C)(C)C)cc1 + [H],112.9
C-H,COc1ccc(-c2[c]ccnc2[Si](C)(C)C)cc1 + [H],111.5
C-H,COc1ccc(-c2c[c]cnc2[Si](C)(C)C)cc1 + [H],112.3
C-H,COc1ccc(-c2cc[c]nc2[Si](C)(C)C)cc1 + [H],106.4
C-H,[CH2][Si](C)(C)c1ncccc1-c1ccc(OC)cc1 + [H],100.7